Acidities (computed, gas phase, 298.15 K, ±0.02 eV)

CC(=O)NCOC(=O)C(O)CN

ion formed: atom | deprotonation enthalpy (eV)
CC(=O)[N-]COC(=O)C(O)CN: N | 14.832
CC(=O)NCOC(=O)[C-](O)CN: C | 15.433
CC(=O)NCOC(=O)C([O-])CN: O | 15.516
[CH2-]C(=O)NCOC(=O)C(O)CN: C | 15.619

CC(=O)NCOC(=O)C(O)CO

CC(=O)NCOC(=O)C(O)C[O-]: O | 15.018
CC(=O)[N-]COC(=O)C(O)CO: N | 15.041
CC(=O)NCOC(=O)C([O-])CO: O | 15.381
CC(=O)NCOC(=O)[C-](O)CO: C | 15.407
[CH2-]C(=O)NCOC(=O)C(O)CO: C | 15.782

CC(=O)NCOC(=O)C(O)Cc1ccccc1

CC(=O)[N-]COC(=O)C(O)Cc1ccccc1: N | 14.911
CC(=O)NCOC(=O)[C-](O)Cc1ccccc1: C | 15.492
CC(=O)NCOC(=O)C([O-])Cc1ccccc1: O | 15.557
[CH2-]C(=O)NCOC(=O)C(O)Cc1ccccc1: C | 15.807

CC(=O)NCOC(=O)C(O)Cl

CC(=O)[N-]COC(=O)C(O)Cl: N | 14.981
CC(=O)NCOC(=O)[C-](O)Cl: C | 15.470
[CH2-]C(=O)NCOC(=O)C(O)Cl: C | 15.763